## Bond dissociation enthalpy by substituent (calculated, isolated molecules, 298.15 K, from a machine-learned potential, ±2 kJ/mol)

substituent	molecule	product	bond dissociation enthalpy (kJ/mol)
hydroxy	CC(=O)CCCCCO	CC(=O)CCCC[CH]O + [H]	394
methylsulfonyl	CC(=O)CCCCCS(C)(=O)=O	CC(=O)CCCC[CH]S(C)(=O)=O + [H]	415
acetyl	CC(=O)CCCCCC(C)=O	CC(=O)[CH]CCCCC(C)=O + [H]	383
methoxy	COCCCCCC(C)=O	CO[CH]CCCCC(C)=O + [H]	397
nitro	CC(=O)CCCCC[N+](=O)[O-]	CC(=O)CCCC[CH][N+](=O)[O-] + [H]	405
formyl	CC(=O)CCCCCC=O	CC(=O)CCCC[CH]C=O + [H]	379
phenyl	CC(=O)CCCCCc1ccccc1	CC(=O)CCCC[CH]c1ccccc1 + [H]	368
amino	CC(=O)CCCCCN	CC(=O)CCCC[CH]N + [H]	389
hydroxymethyl	CC(=O)CCCCCCO	CC(=O)CCCC[CH]CO + [H]	406
tert-butyl	CC(=O)CCCCCC(C)(C)C	CC(=O)CCCC[CH]C(C)(C)C + [H]	416
benzyl	CC(=O)CCCCCCc1ccccc1	CC(=O)CCCC[CH]Cc1ccccc1 + [H]	411
carbamoyl	CC(=O)CCCCCC(N)=O	CC(=O)CCCC[CH]C(N)=O + [H]	403

substituent	molecule	product	bond dissociation enthalpy (kJ/mol)
H	CCC(F)Br	CC[C](F)Br + [H]	412
ethyl	CCCCC(F)Br	CCCC[C](F)Br + [H]	411
mercapto	FC(Br)CCS	F[C](Br)CCS + [H]	413
methylsulfonyl	CS(=O)(=O)CCC(F)Br	CS(=O)(=O)CC[C](F)Br + [H]	414
4-(trifluoromethyl)phenyl	FC(Br)CCc1ccc(C(F)(F)F)cc1	F[C](Br)CCc1ccc(C(F)(F)F)cc1 + [H]	414
vinyl	C=CCCC(F)Br	C=CCC[C](F)Br + [H]	414

substituent	molecule	product	bond dissociation enthalpy (kJ/mol)
tert-butyl	CC(=O)Nc1cccc(OCC(C)(C)C)c1	CC(=O)Nc1c[c]ccc1 + CC(C)(C)C[O]	428
cyclopropyl	CC(=O)Nc1cccc(OCC2CC2)c1	CC(=O)Nc1c[c]ccc1 + [O]CC1CC1	428
carboxy	CC(=O)Nc1cccc(OCC(=O)O)c1	CC(=O)Nc1c[c]ccc1 + [O]CC(=O)O	429
methoxycarbonyl	COC(=O)COc1cccc(NC(C)=O)c1	COC(=O)C[O] + CC(=O)Nc1c[c]ccc1	434
phenyl	CC(=O)Nc1cccc(OCc2ccccc2)c1	CC(=O)Nc1c[c]ccc1 + [O]Cc1ccccc1	431
trifluoromethyl	CC(=O)Nc1cccc(OCC(F)(F)F)c1	CC(=O)Nc1c[c]ccc1 + [O]CC(F)(F)F	430
aminomethyl	CC(=O)Nc1cccc(OCCN)c1	CC(=O)Nc1c[c]ccc1 + NCC[O]	430
vinyl	C=CCOc1cccc(NC(C)=O)c1	C=CC[O] + CC(=O)Nc1c[c]ccc1	430
dimethylamino	CC(=O)Nc1cccc(OCN(C)C)c1	CC(=O)Nc1c[c]ccc1 + CN(C)C[O]	427
H	COc1cccc(NC(C)=O)c1	C[O] + CC(=O)Nc1c[c]ccc1	429
formyl	CC(=O)Nc1cccc(OCC=O)c1	CC(=O)Nc1c[c]ccc1 + [O]CC=O	428
methoxy	COCOc1cccc(NC(C)=O)c1	COC[O] + CC(=O)Nc1c[c]ccc1	420